**Computed conformers (isolated molecules, atoms numbered as in the SMILES, hydrogens last, from a machine-learned potential, ±0.4 kJ/mol)**

N[C@H]1COC[C@@]2(N)CC(CO)(CO)CN[C@H]12:

{"conformer": "1", "shape": "H17-N1-C2-C3 62°; C5-C6-N7-H24 79°; C8-C9-C10-O11 -176°; C9-C10-O11-H30 -72°; C8-C9-C12-O13 60°; hydrogen bond O13-H···N15 1.94 Å", "relative_energy_kj_per_mol": 0.0}
{"conformer": "2", "shape": "H17-N1-C2-C3 -69°; C5-C6-N7-H24 79°; C8-C9-C10-O11 -179°; C9-C10-O11-H30 -40°; C8-C9-C12-O13 173°; hydrogen bond O11-H···O13 2.00 Å", "relative_energy_kj_per_mol": 1.0}
{"conformer": "3", "shape": "H17-N1-C2-C3 -72°; C5-C6-N7-H24 76°; C8-C9-C10-O11 57°; C9-C10-O11-H30 73°; C8-C9-C12-O13 62°; hydrogen bond O13-H···N15 2.00 Å", "relative_energy_kj_per_mol": 4.5}
{"conformer": "4", "shape": "H17-N1-C2-C3 61°; C5-C6-N7-H24 68°; C8-C9-C10-O11 -53°; C9-C10-O11-H30 -53°; C8-C9-C12-O13 64°; hydrogen bond O11-H···O13 2.02 Å", "relative_energy_kj_per_mol": 4.6}
{"conformer": "5", "shape": "H17-N1-C2-C3 -47°; C5-C6-N7-H24 -24°; C8-C9-C10-O11 -173°; C9-C10-O11-H30 -72°; C8-C9-C12-O13 -62°; hydrogen bond O13-H···N7 2.14 Å", "relative_energy_kj_per_mol": 9.3}

C[C@H](C/C=N/[C@@]12CCCC[C@H]1NCCC2)c1ncn[nH]1:

{"conformer": "1", "shape": "C1-C2-C3-C4 176°; C2-C3-C4-N5 138°; C4-N5-C6-C7 -110°; C1-C2-C16-N17 4°; N5 on C6 axial; C15 on C6 equatorial; N12 on C11 equatorial; N5 on C6 axial; C7 on C6 equatorial; C10 on C11 equatorial; hydrogen bond N20-H···N12 1.97 Å", "relative_energy_kj_per_mol": 0.0}
{"conformer": "2", "shape": "C1-C2-C3-C4 -50°; C2-C3-C4-N5 -89°; C4-N5-C6-C7 -137°; C1-C2-C16-N17 -68°; N5 on C6 axial; C15 on C6 equatorial; N12 on C11 equatorial; N5 on C6 axial; C7 on C6 equatorial; C10 on C11 equatorial; hydrogen bond N20-H···N5 1.96 Å", "relative_energy_kj_per_mol": 1.9}
{"conformer": "3", "shape": "C1-C2-C3-C4 -54°; C2-C3-C4-N5 -33°; C4-N5-C6-C7 -151°; C1-C2-C16-N17 -99°; N5 on C6 axial; C15 on C6 equatorial; N12 on C11 equatorial; N5 on C6 axial; C7 on C6 equatorial; C10 on C11 equatorial; hydrogen bond N20-H···N5 1.93 Å", "relative_energy_kj_per_mol": 6.8}